Calculated reaction thermochemistry (isolated molecules, 298.15 K, ±2 kJ/mol)

reaction: type; ΔH (kJ/mol); Gibbs energy of reaction (kJ/mol); log10 K
BrC1OCCS1 + ClCl (chlorine) ⇌ ClC1CSC(Br)O1 + Cl (hydrogen chloride): chlorination of a saturated carbon; -119.3; -116.4; 20.4